# Geometry and vibrations (computed, isolated molecules, Å, at the energy minimum)

## C1C[C@H]2OCO[C@H]3CCS[C@@]23CO1, C9H14O3S

Frequencies (harmonic, cm-1): 97, 108, 160, 176, 225, 256, 277, 311, 368, 397, 418, 429, 451, 538, 572, 595, 638, 681, 714, 733, 814, 870, 900, 913, 941, 960, 995, 1029, 1032, 1047, 1059, 1086, 1098, 1102, 1139, 1150, 1158, 1175, 1199, 1207, 1230, 1254, 1273, 1297, 1314, 1326, 1340, 1343, 1353, 1369, 1376, 1399, 1406, 1415, 1441, 1478, 1495, 1498, 1501, 1519, 1521, 2954, 2970, 2995, 3021, 3024, 3058, 3064, 3077, 3085, 3112, 3113, 3128, 3144, 3154
Zero-point energy: 144.5 kcal/mol
Entropy at 298.15 K (vibrations below 60 cm^-1 counted as 60): 420.7 J/(mol K)
Rotational constants (GHz): 1.078, 0.752, 0.601

27
C1C[C@H]2OCO[C@H]3CCS[C@@]23CO1
C -0.638 0.329 -1.160
C 0.086 0.184 0.180
H 0.941 0.575 -2.570
O -0.996 -1.993 0.318
H 1.806 2.102 -1.009
C 0.112 1.596 0.810
H 0.546 -0.449 2.788
O -0.003 2.623 -0.161
C -1.690 -1.687 -0.861
C 0.783 2.344 -1.313
H -1.559 -0.379 1.475
O -0.924 -0.924 -1.745
H -0.745 1.726 1.474
H 0.808 3.263 -1.893
S 1.772 -0.520 -0.002
C -0.650 -0.834 1.062
H -0.085 -2.104 2.711
H -0.487 1.556 -2.905
H 1.461 -2.708 0.952
C 1.581 -1.711 1.366
H 2.473 -1.678 1.986
H -1.589 0.832 -0.936
H -2.614 -1.143 -0.612
C 0.164 1.189 -2.114
C 0.328 -1.285 2.123
H -1.913 -2.629 -1.349
H 1.032 1.725 1.386

## C1C[C@H]2OCO[C@@H]3CCS[C@@]23CO1, C9H14O3S

Frequencies (harmonic, cm-1): 93, 130, 158, 174, 229, 251, 266, 317, 361, 387, 438, 466, 484, 517, 533, 575, 638, 668, 680, 711, 821, 845, 883, 908, 964, 973, 981, 992, 1010, 1032, 1062, 1073, 1104, 1124, 1146, 1167, 1177, 1185, 1203, 1225, 1226, 1253, 1269, 1281, 1287, 1307, 1318, 1344, 1369, 1377, 1396, 1408, 1431, 1478, 1483, 1494, 1499, 1506, 1515, 1522, 1530, 2954, 2986, 2989, 3012, 3036, 3055, 3071, 3084, 3096, 3111, 3114, 3121, 3122, 3141
Zero-point energy: 144.6 kcal/mol
Entropy at 298.15 K (vibrations below 60 cm^-1 counted as 60): 420.5 J/(mol K)
Rotational constants (GHz): 0.943, 0.828, 0.576

27
C1C[C@H]2OCO[C@@H]3CCS[C@@]23CO1
O -2.120 1.290 0.180
C -0.730 1.434 -0.077
C -2.450 0.505 1.317
H -0.662 2.042 -0.976
H 2.012 -0.819 2.455
H 0.138 0.951 -3.372
C 1.344 -0.177 -0.569
H 0.930 -0.624 -3.447
O 0.557 -1.697 1.266
H -1.996 -1.366 2.286
O 2.099 -0.008 0.613
C -0.353 -0.629 1.094
C 1.858 -1.155 1.428
H 1.428 -1.228 -0.863
H -3.535 0.444 1.318
H -0.233 1.957 0.751
C -0.137 0.036 -0.266
H -2.133 1.030 2.227
H -0.064 0.140 1.825
H 2.636 0.425 -2.205
H 2.543 -1.961 1.164
C 1.646 0.629 -1.804
C -1.816 -0.893 1.320
H -2.233 -1.522 0.533
S -0.839 -0.641 -1.806
C 0.545 0.139 -2.776
H 1.564 1.699 -1.615

## O=C(CF)/N=C\c1ccc(C(F)(F)F)cc1, C10H7F4NO

Frequencies (harmonic, cm-1): 3, 25, 35, 67, 75, 103, 146, 170, 235, 250, 288, 339, 396, 408, 421, 461, 496, 520, 585, 589, 604, 639, 688, 700, 752, 778, 796, 850, 859, 866, 969, 990, 1003, 1035, 1040, 1092, 1100, 1136, 1185, 1209, 1212, 1222, 1245, 1270, 1330, 1348, 1359, 1385, 1419, 1460, 1486, 1558, 1626, 1667, 1733, 1760, 3074, 3112, 3140, 3187, 3202, 3220, 3222
Zero-point energy: 98.8 kcal/mol
Entropy at 298.15 K (vibrations below 60 cm^-1 counted as 60): 506.4 J/(mol K)
Rotational constants (GHz): 1.159, 0.242, 0.234

23
O=C(CF)/N=C\c1ccc(C(F)(F)F)cc1
H -1.679 -3.744 1.957
H -0.992 0.708 -2.280
C 0.953 -0.276 0.319
C 0.885 2.137 0.158
H 1.185 3.109 0.518
F -1.289 -1.802 2.318
H 2.022 1.056 1.618
H 2.371 -1.281 1.622
C 0.107 -0.372 -0.791
C 1.460 -1.450 1.051
F -0.397 3.171 -2.940
H -2.290 -2.583 0.753
C 0.033 2.029 -0.933
C -0.226 -3.048 0.559
F -1.804 3.433 -1.337
N 0.961 -2.615 1.121
H -0.166 -1.337 -1.190
O -0.301 -3.692 -0.462
C 1.352 0.982 0.772
C -0.505 3.257 -1.609
C -0.350 0.779 -1.414
F 0.133 4.365 -1.226
C -1.461 -2.825 1.414

## CO[C@H]1[C@H](/N=C\c2nnon2)[C@@H]1OCCC(C)=O, C10H14N4O4

Frequencies (harmonic, cm-1): 15, 24, 30, 34, 46, 76, 86, 91, 133, 149, 159, 192, 196, 231, 258, 275, 301, 350, 373, 394, 432, 474, 508, 524, 591, 633, 646, 661, 667, 751, 774, 795, 845, 872, 915, 948, 951, 964, 977, 986, 1031, 1038, 1046, 1071, 1094, 1096, 1104, 1115, 1148, 1170, 1186, 1190, 1211, 1231, 1244, 1249, 1255, 1271, 1325, 1368, 1371, 1398, 1408, 1427, 1461, 1466, 1470, 1478, 1484, 1500, 1502, 1516, 1522, 1566, 1684, 1769, 3007, 3026, 3035, 3062, 3070, 3078, 3110, 3117, 3122, 3129, 3148, 3150, 3161, 3186
Zero-point energy: 156.1 kcal/mol
Entropy at 298.15 K (vibrations below 60 cm^-1 counted as 60): 585.3 J/(mol K)
Rotational constants (GHz): 0.669, 0.215, 0.181

32
CO[C@H]1[C@H](/N=C\c2nnon2)[C@@H]1OCCC(C)=O
H 0.240 1.637 2.081
H 3.050 1.965 0.946
C 0.474 -0.558 1.045
H 0.900 -1.152 1.848
C 3.255 0.945 1.280
H 1.085 1.063 -0.310
N 0.936 -3.721 -1.785
H 1.319 -2.013 -0.388
H -0.825 0.768 3.212
O 1.049 -4.913 -2.412
C -0.019 -3.100 -2.418
C -0.715 1.116 2.182
C -1.839 2.046 1.780
C 1.428 0.129 0.125
H -1.861 2.907 2.450
C -0.593 -1.766 -2.183
H 4.326 0.801 1.374
O -0.763 0.011 1.284
H -2.420 1.054 -0.835
O 2.791 -0.001 0.333
O -0.559 3.194 0.148
C -1.558 2.542 0.369
N -0.303 -0.896 -1.301
N 0.112 -4.965 -3.447
C 0.719 -1.114 -0.350
C -2.511 2.136 -0.714
H -2.793 1.526 1.837
H 2.780 0.787 2.253
H -1.385 -1.528 -2.887
H -3.539 2.355 -0.425
N -0.520 -3.887 -3.447
H -2.260 2.634 -1.645